# Bonds broken and formed, computed (gas phase, 298.15 K, bond dissociation enthalpies in kJ/mol, machine-learned potential, ±2 kJ/mol)

CC(=O)Nc1c[nH]c(C(C)(C)C)n1 + methane, C -> ethane, CC + CC(=O)Nc1c[nH]c(C(C)C)n1
Broken: C-C in CC(=O)Nc1c[nH]c(C(C)(C)C)n1 313.5, C-H in methane, C 438.0
Formed: C-C in ethane, CC 376.5, C-H in CC(=O)Nc1c[nH]c(C(C)C)n1 353.6
ΔH = 751.5 - 730.1 = 21.4 kJ/mol